## Enthalpies of isomers, computed (isolated molecules, 298.15 K)

### C11H12OS (±0.6 kcal/mol)

| isomer | enthalpy above the lowest of these (kcal/mol) |
| --- | --- |
| CC(C)c1cc2ccc(S)cc2o1 | 0.0 |
| CC(=O)C(=S)Cc1ccc(C)cc1 | 9.7 |
| C=Cc1cccc(C(=O)CSC)c1 | 13.0 |
| Cc1ccc(/C=C/[C@H](S)C=O)cc1 | 16.1 |
| CSCC(=C=O)c1ccc(C)cc1 | 18.0 |
| C=C[C@H](S/C=C\O)c1ccccc1 | 27.0 |
| OC[C@@H]1C=C[C@H](c2cccs2)C=C1 | 27.5 |
| C=CC/C=C/C(=O)Cc1cccs1 | 32.2 |
| C=CC/C=C/[C@H](C=O)c1cccs1 | 40.8 |
| C=CC(=C)CO/C=C\c1cccs1 | 49.7 |
| CC#C[C@H](c1ccccc1)[S@@](C)=O | 50.8 |
| C#CC[C@H](c1ccccc1)[S@@](C)=O | 54.7 |

### C9H11NO4 (±0.2 kcal/mol)

| isomer | enthalpy above the lowest of these (kcal/mol) |
| --- | --- |
| C=CC[C@H]1C(=O)NC(=O)[C@@H]1CC(=O)O | 0.0 |
| C=CC[C@H]1C(=O)NC(=O)[C@H]1CC(=O)O | 2.7 |

### C9H16O2Si (±0.5 kcal/mol)

| isomer | enthalpy above the lowest of these (kcal/mol) |
| --- | --- |
| CC#C[C@H](O)C(=O)C[Si](C)(C)C | 0.0 |
| C#CC[C@H](O)C(=O)C[Si](C)(C)C | 0.7 |
| C=C[C@H](O)/C=C/C(=O)[Si](C)(C)C | 2.7 |
| CC#CCC(=O)[C@H](O)[Si](C)(C)C | 3.1 |

### C17H28ClNO2 (±0.3 kcal/mol)

| isomer | enthalpy above the lowest of these (kcal/mol) |
| --- | --- |
| O[C@H]([C@H]1CCN[C@@H]2[C@H]1COC[C@@H]2Cl)[C@]12CCCC[C@H]1CC2 | 0.0 |
| O[C@H]([C@H]1CCN[C@@H]2[C@H]1COC[C@H]2Cl)[C@]12CCCC[C@H]1CC2 | 3.4 |
| O[C@H]([C@H]1CCN[C@@H]2[C@@H]1COC[C@@H]2Cl)[C@@]12CCCC[C@H]1CC2 | 11.5 |
| O[C@H]([C@H]1CCN[C@@H]2[C@@H]1COC[C@H]2Cl)[C@@]12CCCC[C@H]1CC2 | 17.1 |

### C9H9BrO2 (±0.2 kcal/mol)

| isomer | enthalpy above the lowest of these (kcal/mol) |
| --- | --- |
| O[C@H](Br)/C=C\Oc1ccccc1 | 0.0 |
| O[C@H](Br)/C=C/Oc1ccccc1 | 0.6 |

### C2H6FNSi (±0.2 kcal/mol)

| isomer | enthalpy above the lowest of these (kcal/mol) |
| --- | --- |
| N=C(F)C[SiH3] | 0.0 |
| F[C@H]1C[N@]1[SiH3] | 17.7 |
| FC/N=C/[SiH3] | 19.8 |
| F[C@H]1N[C@H]1[SiH3] | 29.9 |